**Deprotonation enthalpies, calculated (gas phase, 298.15 K, ±2 kJ/mol)**

**COc1ccc(C(C)N)cc1**

| ion formed | atom | deprotonation enthalpy (kJ/mol) |
| --- | --- | --- |
| COc1ccc(C(C)[NH-])cc1 | N | 1629.6 |

**COc1ccc(C(N)CCCl)cc1**

| ion formed | atom | deprotonation enthalpy (kJ/mol) |
| --- | --- | --- |
| COc1ccc(C([NH-])CCCl)cc1 | N | 1594.9 |

**COc1ccc(CC(N)c2ccco2)cc1**

| ion formed | atom | deprotonation enthalpy (kJ/mol) |
| --- | --- | --- |
| COc1ccc(CC([NH-])c2ccco2)cc1 | N | 1612.0 |

**CP(C)C(N)COC(F)(F)F**

| ion formed | atom | deprotonation enthalpy (kJ/mol) |
| --- | --- | --- |
| CP(C)C([NH-])COC(F)(F)F | N | 1575.3 |

**CP(C)CC(N)c1ccncc1**

| ion formed | atom | deprotonation enthalpy (kJ/mol) |
| --- | --- | --- |
| CP(C)CC([NH-])c1ccncc1 | N | 1579.6 |

**CS(=O)(=O)CC(N)CC#N**

| ion formed | atom | deprotonation enthalpy (kJ/mol) |
| --- | --- | --- |
| CS(=O)(=O)[CH-]C(N)CC#N | C | 1485.6 |
| CS(=O)(=O)CC(N)[CH-]C#N | C | 1490.0 |
| [CH2-]S(=O)(=O)CC(N)CC#N | C | 1495.3 |
| CS(=O)(=O)CC([NH-])CC#N | N | 1532.6 |

**CS(=O)(=O)CC(N)CN**

| ion formed | atom | deprotonation enthalpy (kJ/mol) |
| --- | --- | --- |
| CS(=O)(=O)[CH-]C(N)CN | C | 1522.4 |
| [CH2-]S(=O)(=O)CC(N)CN | C | 1525.0 |
| CS(=O)(=O)CC([NH-])CN | N | 1569.9 |
| CS(=O)(=O)CC(N)C[NH-] | N | 1570.9 |

**CSC(N)CCC(=O)O**

| ion formed | atom | deprotonation enthalpy (kJ/mol) |
| --- | --- | --- |
| CSC(N)CCC(=O)[O-] | O | 1419.1 |
| CSC(N)C[CH-]C(=O)O | C | 1510.7 |

**CSC(N)CCC(C)=O**

| ion formed | atom | deprotonation enthalpy (kJ/mol) |
| --- | --- | --- |
| CSC(N)C[CH-]C(C)=O | C | 1497.9 |
| [CH2-]C(=O)CCC(N)SC | C | 1519.4 |

**CSCC(N)CC(C)=O**

| ion formed | atom | deprotonation enthalpy (kJ/mol) |
| --- | --- | --- |
| CSCC(N)[CH-]C(C)=O | C | 1505.6 |
| [CH2-]C(=O)CC(N)CSC | C | 1513.0 |
| CSCC([NH-])CC(C)=O | N | 1602.4 |

**CSCC(N)CO**

| ion formed | atom | deprotonation enthalpy (kJ/mol) |
| --- | --- | --- |
| CSCC(N)C[O-] | O | 1546.8 |
| CSCC([NH-])CO | N | 1582.8 |

**CSCC(N)O**

| ion formed | atom | deprotonation enthalpy (kJ/mol) |
| --- | --- | --- |
| CSCC(N)[O-] | O | 1529.5 |
| CSCC([NH-])O | N | 1575.1 |